## Dissociation curves (calculated, gas phase, molecules kept rigid in the shapes that they have in contact, zero with the same shapes far apart, ±0.4 kJ/mol)

### FC1CCCC1 and aniline, Nc1ccccc1, C···N

distance (Å): interaction energy (kJ/mol)
- 3.10: -13.8
- 3.30: -20.8
- 3.50: -22.5
- 3.70: -21.5
- 3.90: -19.2
- 4.20: -15.3
- 4.50: -11.7
- 5.00: -7.3
- 5.50: -4.5
- 6.50: -1.9
- 7.50: -0.8
- 9.50: -0.2

### N#C[C@@H]1CC1=O and hydrogen sulfide, S, N···S

- 3.27: -11.4
- 3.47: -16.1
- 3.67: -17.3
- 3.87: -16.6
- 4.07: -15.1
- 4.37: -12.4
- 4.67: -9.8
- 5.17: -6.4
- 5.67: -4.1
- 6.67: -1.7
- 7.67: -0.8
- 9.67: -0.2